Calculated enthalpies of homolysis (isolated molecules, 298.15 K, some bonds left out, ±0.02 eV)

O=[N+]([O-])C1CNCCO1

bond	radicals formed	enthalpy of homolysis (eV)
C-N	O=[N+][O-] + [CH]1CNCCO1	2.627
C-H	O=[N+]([O-])C1CN[CH]CO1 + [H]	4.134
N-H	O=[N+]([O-])C1C[N]CCO1 + [H]	4.178
C-H	O=[N+]([O-])C1CNC[CH]O1 + [H]	4.251

OC1CN(Cl)CCO1

bond	radicals formed	enthalpy of homolysis (eV)
Cl-N	OC1C[N]CCO1 + [Cl]	2.549
C-H	O[C]1CN(Cl)CCO1 + [H]	4.138
C-O	[OH] + ClN1C[CH]OCC1	4.312
C-H	OC1CN(Cl)C[CH]O1 + [H]	4.313
O-H	[O]C1CN(Cl)CCO1 + [H]	4.564

OCC1CNCCO1

bond	radicals formed	enthalpy of homolysis (eV)
C-C	[CH2]O + [CH]1CNCCO1	3.790
C-H	OCC1[CH]NCCO1 + [H]	4.019
C-H	OCC1CN[CH]CO1 + [H]	4.029
N-H	OCC1C[N]CCO1 + [H]	4.110
C-H	O[CH]C1CNCCO1 + [H]	4.125
C-O	[OH] + [CH2]C1CNCCO1	4.167
C-H	OC[C]1CNCCO1 + [H]	4.201
C-H	OCC1CNC[CH]O1 + [H]	4.222
O-H	[O]CC1CNCCO1 + [H]	4.648

OCN1CCOC(O)C1

bond	radicals formed	enthalpy of homolysis (eV)
C-N	[CH2]O + OC1C[N]CCO1	3.611
C-O	[OH] + [CH2]N1CCOC(O)C1	3.972
C-H	OCN1[CH]C(O)OCC1 + [H]	4.058
C-H	O[CH]N1CCOC(O)C1 + [H]	4.110
C-H	OCN1[CH]COC(O)C1 + [H]	4.122
C-H	OCN1CCO[C](O)C1 + [H]	4.139
C-H	OCN1C[CH]OC(O)C1 + [H]	4.199
C-O	OCN1C[CH]OCC1 + [OH]	4.342
O-H	[O]CN1CCOC(O)C1 + [H]	4.558
O-H	[O]C1CN(CO)CCO1 + [H]	4.644

OCN1CCOCC1

bond	radicals formed	enthalpy of homolysis (eV)
C-N	[CH2]O + C1COCC[N]1	3.557
C-O	[OH] + [CH2]N1CCOCC1	3.935
C-H	OCN1[CH]COCC1 + [H]	4.053
C-H	O[CH]N1CCOCC1 + [H]	4.081
C-H	OCN1C[CH]OCC1 + [H]	4.208
O-H	[O]CN1CCOCC1 + [H]	4.558

ON1CCOC(Br)C1

bond	radicals formed	enthalpy of homolysis (eV)
N-O	[OH] + BrC1C[N]CCO1	2.636
C-Br	ON1C[CH]OCC1 + [Br]	2.918
O-H	[O]N1CCOC(Br)C1 + [H]	3.203
C-H	ON1[CH]COC(Br)C1 + [H]	4.065
C-H	ON1CCO[C](Br)C1 + [H]	4.142
C-H	ON1C[CH]OC(Br)C1 + [H]	4.272